**Calculated acidities (isolated molecules, 298.15 K, from a machine-learned potential, ±0.6 kcal/mol)**

COC(=O)c1c(C=O)cccc1OC(C)=O:

| ion formed | atom | deprotonation enthalpy (kcal/mol) |
| --- | --- | --- |
| [CH2-]C(=O)Oc1cccc(C=O)c1C(=O)OC | C | 354.3 |

COC(=O)c1c(F)cccc1CN:

| ion formed | atom | deprotonation enthalpy (kcal/mol) |
| --- | --- | --- |
| COC(=O)c1c(F)cccc1C[NH-] | N | 384.2 |

COC(=O)c1c(N)cccc1Cc1ccccc1:

| ion formed | atom | deprotonation enthalpy (kcal/mol) |
| --- | --- | --- |
| COC(=O)c1c([NH-])cccc1Cc1ccccc1 | N | 358.3 |